# Bond dissociation enthalpy by substituent, calculated (isolated molecules, 298.15 K, machine-learned potential, ±1.9 kJ/mol)

substituent: molecule, product, bond dissociation enthalpy (kJ/mol)
vinyl: C=CCOCOCC(F)F, C=C[CH]OCOCC(F)F + [H], 340.3
fluoromethyl: FCCOCOCC(F)F, FC[CH]OCOCC(F)F + [H], 397.1
mercapto: FC(F)COCOCS, FC(F)COCO[CH]S + [H], 399.2
methoxymethyl: COCCOCOCC(F)F, COC[CH]OCOCC(F)F + [H], 401.7
H: COCOCC(F)F, [CH2]OCOCC(F)F + [H], 407.5
phenoxy: FC(F)COCOCOc1ccccc1, FC(F)COCO[CH]Oc1ccccc1 + [H], 413.9

cyano: Cc1ccc(CC(O)C#N)cc1, [CH2]c1ccc(C)cc1 + N#C[CH]O, 283.2
trimethylsilyl: Cc1ccc(CC(O)[Si](C)(C)C)cc1, [CH2]c1ccc(C)cc1 + C[Si](C)(C)[CH]O, 293.4
H: Cc1ccc(CCO)cc1, [CH2]c1ccc(C)cc1 + [CH2]O, 315.8
amino: Cc1ccc(CC(N)O)cc1, [CH2]c1ccc(C)cc1 + N[CH]O, 317.8
ethyl: CCC(O)Cc1ccc(C)cc1, CC[CH]O + [CH2]c1ccc(C)cc1, 318.8
methoxy: COC(O)Cc1ccc(C)cc1, CO[CH]O + [CH2]c1ccc(C)cc1, 326.5
acetoxy: CC(=O)OC(O)Cc1ccc(C)cc1, CC(=O)O[CH]O + [CH2]c1ccc(C)cc1, 332.0

tert-butyl: CC(C)(C)c1ccc(F)[nH]1, CC(C)(C)c1[c]cc(F)[nH]1 + [H], 497.8
phenyl: Fc1ccc(-c2ccccc2)[nH]1, Fc1c[c]c(-c2ccccc2)[nH]1 + [H], 499.0
aminomethyl: NCc1ccc(F)[nH]1, NCc1[c]cc(F)[nH]1 + [H], 499.1
isopropyl: CC(C)c1ccc(F)[nH]1, CC(C)c1[c]cc(F)[nH]1 + [H], 499.1
ethyl: CCc1ccc(F)[nH]1, CCc1[c]cc(F)[nH]1 + [H], 499.3
acetyl: CC(=O)c1ccc(F)[nH]1, CC(=O)c1[c]cc(F)[nH]1 + [H], 499.3
benzyl: Fc1ccc(Cc2ccccc2)[nH]1, Fc1c[c]c(Cc2ccccc2)[nH]1 + [H], 499.4
methyl: Cc1ccc(F)[nH]1, Cc1[c]cc(F)[nH]1 + [H], 499.4
cyclopropyl: Fc1ccc(C2CC2)[nH]1, Fc1c[c]c(C2CC2)[nH]1 + [H], 499.5
hydroxymethyl: OCc1ccc(F)[nH]1, OCc1[c]cc(F)[nH]1 + [H], 499.6
H: Fc1ccc[nH]1, Fc1c[c]c[nH]1 + [H], 499.6
amino: Nc1ccc(F)[nH]1, Nc1[c]cc(F)[nH]1 + [H], 499.9
dimethylamino: CN(C)c1ccc(F)[nH]1, CN(C)c1[c]cc(F)[nH]1 + [H], 499.9
vinyl: C=Cc1ccc(F)[nH]1, C=Cc1[c]cc(F)[nH]1 + [H], 500.4
methylthio: CSc1ccc(F)[nH]1, CSc1[c]cc(F)[nH]1 + [H], 500.8
formyl: O=Cc1ccc(F)[nH]1, O=Cc1[c]cc(F)[nH]1 + [H], 501.4
mercapto: Fc1ccc(S)[nH]1, Fc1c[c]c(S)[nH]1 + [H], 502.0
acetamido: CC(=O)Nc1ccc(F)[nH]1, CC(=O)Nc1[c]cc(F)[nH]1 + [H], 502.7
ethynyl: C#Cc1ccc(F)[nH]1, C#Cc1[c]cc(F)[nH]1 + [H], 502.9
methoxycarbonyl: COC(=O)c1ccc(F)[nH]1, COC(=O)c1[c]cc(F)[nH]1 + [H], 503.2
methoxy: COc1ccc(F)[nH]1, COc1[c]cc(F)[nH]1 + [H], 503.6
carboxy: O=C(O)c1ccc(F)[nH]1, O=C(O)c1[c]cc(F)[nH]1 + [H], 503.7
hydroxy: Oc1ccc(F)[nH]1, Oc1[c]cc(F)[nH]1 + [H], 503.8
trifluoromethyl: Fc1ccc(C(F)(F)F)[nH]1, Fc1c[c]c(C(F)(F)F)[nH]1 + [H], 503.9
bromo: Fc1ccc(Br)[nH]1, Fc1c[c]c(Br)[nH]1 + [H], 504.8
cyano: N#Cc1ccc(F)[nH]1, N#Cc1[c]cc(F)[nH]1 + [H], 505.0
methylsulfonyl: CS(=O)(=O)c1ccc(F)[nH]1, CS(=O)(=O)c1[c]cc(F)[nH]1 + [H], 505.0
chloro: Fc1ccc(Cl)[nH]1, Fc1c[c]c(Cl)[nH]1 + [H], 505.5
acetoxy: CC(=O)Oc1ccc(F)[nH]1, CC(=O)Oc1[c]cc(F)[nH]1 + [H], 506.2
fluoro: Fc1ccc(F)[nH]1, Fc1[c]cc(F)[nH]1 + [H], 508.0
nitro: O=[N+]([O-])c1ccc(F)[nH]1, O=[N+]([O-])c1[c]cc(F)[nH]1 + [H], 509.7